## Computed reaction enthalpies from bond strengths (gas phase, 298.15 K, bond dissociation enthalpies in kJ/mol, ±2 kJ/mol)

CC(C)c1cccc(C(=O)CN)c1 + CCl → Cc1cccc(C(C)C)c1 + NCC(=O)Cl
Broken: C-C in CC(C)c1cccc(C(=O)CN)c1 408.5, C-Cl in CCl 349.7
Formed: C-C in Cc1cccc(C(C)C)c1 430.2, C-Cl in NCC(=O)Cl 353.3
ΔH = 758.2 - 783.5 = -25.3 kJ/mol

CCc1cc2ccc(Br)cc2o1 + OO → OCc1cc2ccc(Br)cc2o1 + CO
Broken: C-C in CCc1cc2ccc(Br)cc2o1 311.8, O-O in OO 209.5
Formed: C-O in OCc1cc2ccc(Br)cc2o1 321.8, C-O in CO 384.1
ΔH = 521.3 - 705.9 = -184.6 kJ/mol